**Calculated acidities (gas phase, 298.15 K, ±0.6 kcal/mol)**

**O=C(c1ccnnc1)C1CCC2NCSCC21**

ion formed,atom,deprotonation enthalpy (kcal/mol)
O=C(c1ccnnc1)[C-]1CCC2NCSCC12,C,343.0

**NS(=O)(=O)c1n[nH]c2ccncc12**

ion formed,atom,deprotonation enthalpy (kcal/mol)
NS(=O)(=O)c1n[n-]c2ccncc12,N,322.6
[NH-]S(=O)(=O)c1n[nH]c2ccncc12,N,336.9